## Calculated heats of reaction (isolated molecules, 298.15 K, ±0.6 kcal/mol)

reaction: reaction enthalpy (kcal/mol)
CC#CC1(Cl)CC1=O + hydrogen chloride (Cl) -> CC#CC1CC1=O + chlorine (ClCl): 24.6